## Tautomeric equilibria (calculated, isolated molecules, 298.15 K, ±1.4 kJ/mol)

| tautomer A | tautomer B | ΔH (A to B) (kJ/mol) | ΔG (A to B) (kJ/mol) |
| --- | --- | --- | --- |
| CSCC(O)=NO | CSC=C(O)NO | 86.3 | 86.3 |
| CSCC(O)=NO | CSCC(=O)NO | -11.6 | -11.0 |
| CSCC(O)=NO | CSCC(O)N=O | 97.6 | 98.1 |